# Vibrations of CS[C@H](O)/C=C/C(=O)CO, C6H10O3S, computed (isolated molecules, harmonic)

Harmonic vibrations (cm^-1): 32, 62, 88, 93, 127, 142, 178, 232, 247, 278, 332, 356, 422, 430, 460, 542, 626, 696, 743, 760, 862, 932, 947, 982, 994, 1011, 1024, 1092, 1141, 1166, 1215, 1255, 1275, 1306, 1315, 1350, 1357, 1406, 1462, 1474, 1491, 1492, 1689, 1750, 3004, 3020, 3034, 3056, 3152, 3155, 3183, 3197, 3714, 3827
Zero-point energy: 4.288 eV
Entropy at 298.15 K (vibrations below 60 cm^-1 counted as 60): 457.5 J/(mol K)
Rotational constants (GHz): 2.504, 0.459, 0.440